**Isomers, calculated (gas phase, 298.15 K)**

C7H10N2O2 (±0.009 eV)

isomer,enthalpy above the lowest of these (eV)
N#C[C@@H]1CCC[C@H](C(=O)O)N1,0.078
N#C[C@@H]1CCC[C@@H](C(=O)O)N1,0.000

C19H23N3O (±0.04 eV)

isomer,enthalpy above the lowest of these (eV)
O=C(N[C@@]12CCCCC[C@@H]1CCN2)c1cncc2ccccc12,0.457
O=C(Nc1nccc2ccncc12)[C@@H]1CCC[C@@H]2CCCC[C@H]21,0.000

C9H21N2OP (±0.01 eV)

isomer,enthalpy above the lowest of these (eV)
CP(C)ON[C@@H]1CCC[C@@H](CN)C1,0.067
CP(C)ON[C@@H]1CCC[C@H](CN)C1,0.000

C7H9Br (±0.008 eV)

isomer,enthalpy above the lowest of these (eV)
C=C(C)/C=C\C(=C)Br,0.304
C=C(C)/C=C/C(=C)Br,0.000